# Reaction enthalpies from bond strengths (computed, gas phase, 298.15 K, bond dissociation enthalpies in kJ/mol, ±3 kJ/mol)

ClCc1ccc(Oc2ccccc2)[nH]1 + chloromethane, CCl -> methane, C + ClCc1ccc(Oc2ccc(Cl)cc2)[nH]1: ΔH -19.8 kJ/mol
  broken: H-C in ClCc1ccc(Oc2ccccc2)[nH]1 475.5, C-Cl in chloromethane, CCl 349.7
  formed: H-C in methane, C 438.0, C-Cl in ClCc1ccc(Oc2ccc(Cl)cc2)[nH]1 407.0